# Bond lengths and angles, computed (isolated molecules, atoms numbered as in the SMILES, hydrogens last)

## CO[C@@](O)(CB(O)O)c1ccc(N)cc1

bond	length (Å)
C1-O2	1.422
O2-C3	1.408
C3-O4	1.430
C3-C5	1.522
C5-B6	1.583
B6-O7	1.362
B6-O8	1.361
C3-C9	1.515
C9:C10	1.390
C10:C11	1.390
C11:C12	1.394
C12-N13	1.395
C12:C14	1.398
C14:C15	1.385
C15:C9	1.395

angle	value (degrees)
C1-O2-C3	115.0
O2-C3-O4	109.2
O2-C3-C5	106.1
O2-C3-C9	112.1
O4-C3-C5	110.0
O4-C3-C9	107.3
C5-C3-C9	112.2
C3-C5-B6	114.7
C5-B6-O7	118.1
C5-B6-O8	123.1
O7-B6-O8	118.8
C3-C9-C10	123.0
C3-C9-C15	118.6
C10-C9-C15	118.4

## COc1nnc(N(C)C)nc1C

bond	length (Å)
C1-O2	1.428
O2-C3	1.347
C3:N4	1.304
N4:N5	1.347
N5:C6	1.329
C6-N7	1.369
N7-C8	1.450
N7-C9	1.450
C6:N10	1.361
N10:C11	1.308
C11-C12	1.491
C11:C3	1.419

angle	value (degrees)
C1-O2-C3	115.4
O2-C3-N4	120.8
O2-C3-C11	116.9
N4-C3-C11	122.4
C3-N4-N5	119.0
N4-N5-C6	117.7
N5-C6-N7	117.6
N5-C6-N10	125.6
N7-C6-N10	116.8
C6-N7-C8	118.9
C6-N7-C9	117.4
C8-N7-C9	115.7
C6-N10-C11	116.3
N10-C11-C12	120.1